Calculated conformers (isolated molecules, atoms numbered as in the SMILES, hydrogens last, ±0.4 kJ/mol):

CN(C)[C@H]1C(=O)NC(=O)[C@H]1[S@@](C)=O:

{"conformer": "1", "shape": "C1-N2-C4-C5 -34°; C8-C10-S11-C12 -71°", "delta_e_kj_per_mol": 0.00}
{"conformer": "2", "shape": "C1-N2-C4-C5 -51°; C8-C10-S11-C12 -67°", "delta_e_kj_per_mol": 6.46}
{"conformer": "3", "shape": "C1-N2-C4-C5 -49°; C8-C10-S11-C12 178°", "delta_e_kj_per_mol": 9.63}
{"conformer": "4", "shape": "C1-N2-C4-C5 59°; C8-C10-S11-C12 78°", "delta_e_kj_per_mol": 14.02}

CN(C)[C@H]1C(=O)NC(=O)[C@@H]1[S@](C)=O:

{"conformer": "1", "shape": "C1-N2-C4-C5 -49°; C8-C10-S11-C12 62°", "delta_e_kj_per_mol": 0.00}
{"conformer": "2", "shape": "C1-N2-C4-C5 79°; C8-C10-S11-C12 -48°", "delta_e_kj_per_mol": 5.00}
{"conformer": "3", "shape": "C1-N2-C4-C5 -61°; C8-C10-S11-C12 -49°", "delta_e_kj_per_mol": 7.31}
{"conformer": "4", "shape": "C1-N2-C4-C5 173°; C8-C10-S11-C12 63°", "delta_e_kj_per_mol": 8.18}
{"conformer": "5", "shape": "C1-N2-C4-C5 54°; C8-C10-S11-C12 -53°", "delta_e_kj_per_mol": 9.50}

CN(C)[C@H]1C(=O)NC(=O)[C@@H]1[S@@](C)=O:

{"conformer": "1", "shape": "C1-N2-C4-C5 -47°; C8-C10-S11-C12 171°", "delta_e_kj_per_mol": 0.00}
{"conformer": "2", "shape": "C1-N2-C4-C5 78°; C8-C10-S11-C12 80°", "delta_e_kj_per_mol": 3.90}
{"conformer": "3", "shape": "C1-N2-C4-C5 -61°; C8-C10-S11-C12 76°", "delta_e_kj_per_mol": 5.95}
{"conformer": "4", "shape": "C1-N2-C4-C5 173°; C8-C10-S11-C12 75°", "delta_e_kj_per_mol": 7.57}

COC(=O)[C@H]1C(=O)NC(=O)[C@@H]1C(C)(C)C:

{"conformer": "1", "shape": "C1-O2-C3-O4 3°; O2-C3-C5-C6 95°; C9-C11-C12-C13 -52°", "delta_e_kj_per_mol": 0.00}
{"conformer": "2", "shape": "C1-O2-C3-O4 -2°; O2-C3-C5-C6 -60°; C9-C11-C12-C13 -174°", "delta_e_kj_per_mol": 4.26}
{"conformer": "3", "shape": "C1-O2-C3-O4 -1°; O2-C3-C5-C6 -53°; C9-C11-C12-C13 66°", "delta_e_kj_per_mol": 4.80}
{"conformer": "4", "shape": "C1-O2-C3-O4 180°; O2-C3-C5-C6 86°; C9-C11-C12-C13 -52°", "delta_e_kj_per_mol": 28.05}

COC(=O)[C@H]1C(=O)NC(=O)[C@H]1CC#N:

{"conformer": "1", "shape": "C1-O2-C3-O4 -2°; O2-C3-C5-C6 113°; C9-C11-C12-C13 177°", "delta_e_kj_per_mol": 0.00}
{"conformer": "2", "shape": "C1-O2-C3-O4 2°; O2-C3-C5-C6 -15°; C9-C11-C12-C13 57°", "delta_e_kj_per_mol": 5.24}
{"conformer": "3", "shape": "C1-O2-C3-O4 -1°; O2-C3-C5-C6 -54°; C9-C11-C12-C13 -170°", "delta_e_kj_per_mol": 8.76}
{"conformer": "4", "shape": "C1-O2-C3-O4 -3°; O2-C3-C5-C6 168°; C9-C11-C12-C13 61°", "delta_e_kj_per_mol": 11.34}
{"conformer": "5", "shape": "C1-O2-C3-O4 2°; O2-C3-C5-C6 109°; C9-C11-C12-C13 -78°", "delta_e_kj_per_mol": 12.53}

COC(=O)[C@H]1C(=O)NC(=O)[C@@H]1CC#N:

{"conformer": "1", "shape": "C1-O2-C3-O4 3°; O2-C3-C5-C6 87°; C9-C11-C12-C13 -69°", "delta_e_kj_per_mol": 0.00}
{"conformer": "2", "shape": "C1-O2-C3-O4 0°; O2-C3-C5-C6 97°; C9-C11-C12-C13 -179°", "delta_e_kj_per_mol": 1.23}
{"conformer": "3", "shape": "C1-O2-C3-O4 -2°; O2-C3-C5-C6 -55°; C9-C11-C12-C13 -65°", "delta_e_kj_per_mol": 6.31}
{"conformer": "4", "shape": "C1-O2-C3-O4 1°; O2-C3-C5-C6 -77°; C9-C11-C12-C13 174°", "delta_e_kj_per_mol": 8.37}